Computed geometry (gas phase, Å, at the energy minimum)

15
C6H7NO
H 1.754 -1.298 1.080
N 0.829 -1.393 4.429
H -0.799 0.083 2.067
C 0.479 -0.226 -0.342
C -1.170 1.016 -1.448
C 0.115 -0.491 2.111
H 1.284 0.405 -0.733
H -1.099 1.366 -3.489
H 0.365 -1.073 -1.027
O -0.722 0.507 -0.272
C 0.516 -0.994 3.388
C 0.841 -0.721 1.015
H -2.089 1.562 -1.292
H 0.306 0.359 -2.835
C -0.609 0.897 -2.651
SMILES: C=COC/C=C/C#N

17
C6H8O3
H -1.752 -0.306 -0.475
C 1.445 -0.245 -0.749
H -3.117 0.043 1.362
C -2.764 1.000 1.710
H -3.429 1.598 2.312
C -0.874 -0.369 0.178
C -1.553 1.486 1.438
C 2.523 -0.874 -1.535
O -0.572 0.903 0.706
H 0.167 -1.863 -1.044
C 0.289 -0.887 -0.589
O 3.616 -0.084 -1.589
H 1.626 0.728 -0.322
O 2.476 -1.952 -2.074
H -1.226 2.449 1.799
H -1.122 -1.063 0.989
H 4.267 -0.563 -2.117
SMILES: C=COC/C=C/C(=O)O

20
C7H10O3
C -0.697 2.103 0.295
C 1.588 -3.865 -0.818
H 0.001 -3.870 0.580
H -1.286 4.255 1.663
O -1.711 2.288 1.156
H -2.454 4.050 0.350
H 1.703 -4.935 -0.762
H 1.168 1.046 -1.181
H -2.924 3.641 2.025
C 0.643 -3.294 -0.070
C -0.341 0.672 0.203
C 0.645 0.290 -0.606
H 2.246 -3.318 -1.474
O -0.166 3.003 -0.309
O 0.332 -1.979 0.012
H 1.006 -1.397 -1.847
H -0.899 -0.032 0.801
C -2.116 3.652 1.303
C 1.101 -1.113 -0.793
H 2.161 -1.198 -0.529
SMILES: C=COC/C=C/C(=O)OC

20
C7H10O3
C 1.191 -0.105 0.434
C -1.096 -0.845 1.204
O -3.106 -0.464 0.103
H 4.440 0.107 0.792
H 0.680 -1.227 2.233
C 0.230 -0.771 1.361
C 3.417 0.949 -0.858
H -3.741 1.167 -1.013
H 0.961 0.957 0.319
O 2.483 -0.270 1.000
H 2.489 1.134 -1.376
H 4.328 1.324 -1.295
H 1.156 -0.549 -0.563
H -4.873 -0.201 -0.824
H -3.478 -0.322 -1.934
C -3.842 0.085 -0.994
H -1.711 -1.350 1.932
C -1.781 -0.251 0.044
C 3.498 0.280 0.293
O -1.243 0.352 -0.856
SMILES: C=COC/C=C\C(=O)OC

19
C7H10O2
C 0.828 0.991 -0.016
C 1.038 -1.102 2.900
H -0.583 -2.178 2.035
C 0.300 1.306 -1.206
H 0.492 -1.098 0.335
C 0.119 -2.068 2.845
H -2.071 0.396 -3.543
H 0.077 -2.777 3.656
O 1.260 -0.121 1.993
H -1.525 2.051 -3.170
C 0.407 -0.142 0.858
C -1.238 1.000 -3.199
C -0.802 0.545 -1.832
O -1.323 -0.405 -1.274
H -0.637 -0.041 1.164
H 1.730 -1.015 3.725
H 1.637 1.593 0.378
H 0.694 2.154 -1.751
H -0.404 0.913 -3.896
SMILES: C=COC/C=C\C(C)=O